Conformers, computed (gas phase, atoms numbered as in the SMILES, hydrogens last, ±0.4 kJ/mol)

**CC#CC(CO)(OC)OC**

conformer	shape	ΔE (kJ/mol)
1	C3-C4-C5-O6 176°; C4-C5-O6-H16 45°; C3-C4-O7-C8 -67°; C3-C4-O9-C10 -64°	0.00
2	C3-C4-C5-O6 66°; C4-C5-O6-H16 31°; C3-C4-O7-C8 178°; C3-C4-O9-C10 -54°; hydrogen bond O6-H···O7 2.23 Å	1.06
3	C3-C4-C5-O6 -61°; C4-C5-O6-H16 -52°; C3-C4-O7-C8 -46°; C3-C4-O9-C10 -57°	2.68
4	C3-C4-C5-O6 61°; C4-C5-O6-H16 50°; C3-C4-O7-C8 -179°; C3-C4-O9-C10 54°	2.87
5	C3-C4-C5-O6 49°; C4-C5-O6-H16 -60°; C3-C4-O7-C8 -63°; C3-C4-O9-C10 -54°	5.82

**CC#CCC(C=O)(OC)OC**

conformer	shape	ΔE (kJ/mol)
1	C3-C4-C5-C6 63°; C4-C5-C6-O7 81°; C4-C5-O8-C9 -55°; C4-C5-O10-C11 -177°	0.00
2	C3-C4-C5-C6 66°; C4-C5-C6-O7 -128°; C4-C5-O8-C9 -53°; C4-C5-O10-C11 178°	6.95
3	C3-C4-C5-C6 -54°; C4-C5-C6-O7 107°; C4-C5-O8-C9 -60°; C4-C5-O10-C11 180°	8.35
4	C3-C4-C5-C6 164°; C4-C5-C6-O7 -26°; C4-C5-O8-C9 49°; C4-C5-O10-C11 63°	9.51
5	C3-C4-C5-C6 -166°; C4-C5-C6-O7 45°; C4-C5-O8-C9 -60°; C4-C5-O10-C11 -173°	10.08

**CC#CCC(CC(=O)O)(OC)OC**

conformer	shape	ΔE (kJ/mol)
1	C3-C4-C5-C6 -64°; C4-C5-C6-C7 67°; C5-C6-C7-O8 -135°; C6-C7-O9-H21 -14°; C4-C5-O10-C11 179°; hydrogen bond O9-H···O12 1.81 Å	0.00
2	C3-C4-C5-C6 -66°; C4-C5-C6-C7 148°; C5-C6-C7-O8 82°; C6-C7-O9-H21 178°; C4-C5-O10-C11 -180°	6.52
3	C3-C4-C5-C6 -165°; C4-C5-C6-C7 69°; C5-C6-C7-O8 -76°; C6-C7-O9-H21 -179°; C4-C5-O10-C11 -58°	9.51
4	C3-C4-C5-C6 166°; C4-C5-C6-C7 54°; C5-C6-C7-O8 -131°; C6-C7-O9-H21 -6°; C4-C5-O10-C11 176°; hydrogen bond O9-H···O12 1.83 Å	9.84
5	C3-C4-C5-C6 59°; C4-C5-C6-C7 -70°; C5-C6-C7-O8 -59°; C6-C7-O9-H21 178°; C4-C5-O10-C11 179°	10.18